**Conformers, computed (gas phase, atoms numbered as in the SMILES, hydrogens last, ±0.4 kJ/mol)**

CC(C)(CC#N)NN(/C=N\O)c1nnon1

{"conformer": "1", "shape": "C1-C2-C4-C5 -53°; C1-C2-N7-N8 56°; C2-N7-N8-C9 -76°; N7-N8-C9-N10 -31°; C9-N10-O11-H27 -175°; hydrogen bond N7-H···O11 2.05 Å", "delta_e_kj_per_mol": 0.0}
{"conformer": "2", "shape": "C1-C2-C4-C5 -180°; C1-C2-N7-N8 -66°; C2-N7-N8-C9 -81°; N7-N8-C9-N10 -26°; C9-N10-O11-H27 -180°; hydrogen bond N7-H···O11 1.97 Å", "delta_e_kj_per_mol": 0.9}
{"conformer": "3", "shape": "C1-C2-C4-C5 -175°; C1-C2-N7-N8 -60°; C2-N7-N8-C9 -80°; N7-N8-C9-N10 -35°; C9-N10-O11-H27 164°; hydrogen bond N7-H···O11 2.02 Å", "delta_e_kj_per_mol": 2.3}
{"conformer": "4", "shape": "C1-C2-C4-C5 -63°; C1-C2-N7-N8 -176°; C2-N7-N8-C9 -103°; N7-N8-C9-N10 146°; C9-N10-O11-H27 179°", "delta_e_kj_per_mol": 2.6}
{"conformer": "5", "shape": "C1-C2-C4-C5 167°; C1-C2-N7-N8 168°; C2-N7-N8-C9 -82°; N7-N8-C9-N10 -24°; C9-N10-O11-H27 -174°; hydrogen bond N7-H···O11 2.01 Å", "delta_e_kj_per_mol": 5.9}

CC(C)(CC#N)c1cnc(O)nn1

{"conformer": "1", "shape": "C1-C2-C4-C5 60°; C1-C2-C7-C8 2°; N9-C10-O11-H23 -179°", "delta_e_kj_per_mol": 0.0}
{"conformer": "2", "shape": "C1-C2-C4-C5 60°; C1-C2-C7-C8 -6°; N9-C10-O11-H23 180°", "delta_e_kj_per_mol": 1.0}
{"conformer": "3", "shape": "C1-C2-C4-C5 -59°; C1-C2-C7-C8 0°; N9-C10-O11-H23 1°", "delta_e_kj_per_mol": 3.3}
{"conformer": "4", "shape": "C1-C2-C4-C5 -61°; C1-C2-C7-C8 113°; N9-C10-O11-H23 0°", "delta_e_kj_per_mol": 4.9}
{"conformer": "5", "shape": "C1-C2-C4-C5 -63°; C1-C2-C7-C8 178°; N9-C10-O11-H23 -179°", "delta_e_kj_per_mol": 8.4}